# Molecules heated until they break, 1.5 ps at each temperature, computed

| SMILES | first breaks at (K) | bonds broken | pieces |
| --- | --- | --- | --- |
| CC(C)(C12CC(OC(F)(F)F)(C1)C2)C(F)(F)c1ccccc1 | 3200 | 2 C–C, C–F, C–H and C–O | C15H16F2, CF2O and HF |
| O=C(O)C(=O)PSSC(NC12CC3CC(CC(C3)C1)C2)NC12CC(C#CC3CC3)(C1)C2 | 2500 | C–S and N–H | C21H28N2 and C2H3O3PS2 |
| Bc1ccc(NC(=O)OC23C4C5(BC67CC(F)(C6)C7)C6C4(BC(=O)NC(F)(F)C=O)C2(N=[N+]=[N-])C6(C#CN=[N+]=[N-])C53)cc1 | 1800 | B–C, 3 C–C, C–N and 2 N=N | C24H20B3F3N4O3, CO (carbon monoxide) and 2 N2 (nitrogen) |
| FC(F)(F)NNOOC(OONNC(F)(F)F)(OONNC(F)(F)F)OONNC(F)(F)F | 1000 | C–O, N–H, N–O and 3 O–O | 2 CH2F3N2O, CH2F3N2, CHF3N2O, CHO3 and O2 (oxygen) |